# Computed enthalpies of homolysis (gas phase, 298.15 K, ±0.018 eV)

## N#CCC1C=C1

bond: radicals formed; enthalpy of homolysis (eV)
- C-C: [C]#N + [CH2]C1C=C1; 5.072
- C-C: [CH2]C#N + [CH]1C=C1; 3.657
- C-H: N#C[CH]C1C=C1 + [H]; 3.856
- C-H: N#CC[C]1C=C1 + [H]; 4.361
- C-H: N#CCC1[C]=C1 + [H]; 4.743

## N#CCC1C=C1B(O)O

- C-C: [C]#N + [CH2]C1C=C1B(O)O; 5.138
- C-C: [CH2]C#N + OB(O)C1=C[CH]1; 3.577
- C-B: N#CCC1[C]=C1 + O[B]O; 5.238
- B-O: N#CCC1C=C1[B]O + [OH]; 6.394
- C-H: N#C[CH]C1C=C1B(O)O + [H]; 3.860
- C-H: N#CC[C]1C=C1B(O)O + [H]; 4.313
- C-H: N#CCC1[C]=C1B(O)O + [H]; 4.674
- O-H: N#CCC1C=C1B([O])O + [H]; 5.039

## N#CCC1C=C1C1CC1

- C-C: [C]#N + [CH2]C1C=C1C1CC1; 5.120
- C-C: [CH2]C#N + [CH]1C=C1C1CC1; 3.659
- C-C: N#CCC1[C]=C1 + [CH]1CC1; 4.947
- C-H: N#C[CH]C1C=C1C1CC1 + [H]; 3.864
- C-H: N#CC[C]1C=C1C1CC1 + [H]; 4.285
- C-H: N#CCC1[C]=C1C1CC1 + [H]; 4.751
- C-H: N#CCC1C=C1[C]1CC1 + [H]; 4.254
- C-H: N#CCC1C=C1C1[CH]C1 + [H]; 4.730

## NC(=O)C1=CC1

- C-N: [NH2] + O=[C]C1=CC1; 4.040
- C-C: N[C]=O + [C]1=CC1; 4.196
- N-H: [NH]C(=O)C1=CC1 + [H]; 4.894
- C-H: NC(=O)C1=[C]C1 + [H]; 4.748
- C-H: NC(=O)C1=C[CH]1 + [H]; 4.319

## NC(=O)C1C=C1

- C-N: [NH2] + O=[C]C1C=C1; 4.261
- C-C: N[C]=O + [CH]1C=C1; 3.909
- N-H: [NH]C(=O)C1C=C1 + [H]; 4.843
- C-H: NC(=O)[C]1C=C1 + [H]; 4.300
- C-H: NC(=O)C1[C]=C1 + [H]; 4.737

## NC1=CC1

- C-N: [NH2] + [C]1=CC1; 4.442
- N-H: [NH]C1=CC1 + [H]; 3.783
- C-H: NC1=[C]C1 + [H]; 4.832
- C-H: NC1=C[CH]1 + [H]; 4.122